# Reaction enthalpies from bond strengths, computed (isolated molecules, 298.15 K, bond dissociation enthalpies in kJ/mol, machine-learned potential, ±2 kJ/mol)

CC(=O)CCCCCC(F)(F)F + chloromethane, CCl -> 2-butanone, CCC(C)=O + FC(F)(F)CCCCCl; broken C-C in CC(=O)CCCCCC(F)(F)F 350.5, C-Cl in chloromethane, CCl 349.7; formed C-C in 2-butanone, CCC(C)=O 353.8, C-Cl in FC(F)(F)CCCCCl 353.9; ΔH 700.2 - 707.7 = -7.5 kJ/mol

CC#CCCc1ccccc1 + chlorine, ClCl -> CC#CCCCl + chlorobenzene, Clc1ccccc1; broken C-C in CC#CCCc1ccccc1 433.3, Cl-Cl in chlorine, ClCl 242.0; formed C-Cl in CC#CCCCl 357.9, C-Cl in chlorobenzene, Clc1ccccc1 405.4; ΔH 675.3 - 763.3 = -88.0 kJ/mol